Calculated enthalpies of homolysis (isolated molecules, 298.15 K, some bonds left out, ±0.5 kcal/mol)

CCc1cnc(O)cn1:

bond	radicals formed	enthalpy of homolysis (kcal/mol)
C-C	methyl radical ([CH3]) + [CH2]c1cnc(O)cn1	78.6
C-H	C[CH]c1cnc(O)cn1 + hydrogen atom ([H])	87.4
O-H	CCc1cnc([O])cn1 + hydrogen atom ([H])	94.3
C-C	ethyl radical ([CH2]C) + Oc1cn[c]cn1	101.1
C-H	[CH2]Cc1cnc(O)cn1 + hydrogen atom ([H])	102.0
C-H	CCc1cnc(O)[c]n1 + hydrogen atom ([H])	107.5
C-H	CCc1[c]nc(O)cn1 + hydrogen atom ([H])	108.3
C-O	CCc1cn[c]cn1 + hydroxyl radical ([OH])	113.9

Nc1cc(C=O)on1:

bond	radicals formed	enthalpy of homolysis (kcal/mol)
C-H	Nc1cc([C]=O)on1 + hydrogen atom ([H])	92.5
N-H	[NH]c1cc(C=O)on1 + hydrogen atom ([H])	96.0
C-C	Nc1c[c]on1 + formyl radical ([CH]=O)	101.9
C-N	amino radical ([NH2]) + O=Cc1c[c]no1	111.2
C-H	Nc1[c]c(C=O)on1 + hydrogen atom ([H])	122.2

OCc1ccc(O)o1:

bond	radicals formed	enthalpy of homolysis (kcal/mol)
O-H	[O]c1ccc(CO)o1 + hydrogen atom ([H])	66.2
C-O	hydroxyl radical ([OH]) + [CH2]c1ccc(O)o1	76.0
C-H	O[CH]c1ccc(O)o1 + hydrogen atom ([H])	81.8
O-H	[O]Cc1ccc(O)o1 + hydrogen atom ([H])	106.2
C-O	OCc1cc[c]o1 + hydroxyl radical ([OH])	117.8
C-H	OCc1[c]cc(O)o1 + hydrogen atom ([H])	119.7
C-H	OCc1c[c]c(O)o1 + hydrogen atom ([H])	121.3